# Calculated conformers (gas phase, atoms numbered as in the SMILES, hydrogens last, ±0.1 kcal/mol)

## C[P@](CB(O)O)[C@H]1N[C@H]2CCCC[C@H]2CC[C@@H]1NN

| conformer | shape | relative energy (kcal/mol) |
| --- | --- | --- |
| 1 | C1-P2-C3-B4 -170°; P2-C3-B4-O5 -95°; C3-B4-O5-H25 179°; C3-B4-O6-H26 0°; C1-P2-C7-N8 -94°; N8 on C9 axial; C15 on C14 equatorial | 0.00 |
| 2 | C1-P2-C3-B4 82°; P2-C3-B4-O5 102°; C3-B4-O5-H25 -177°; C3-B4-O6-H26 179°; C1-P2-C7-N8 61°; N8 on C9 axial; C15 on C14 equatorial | 6.32 |
| 3 | C1-P2-C3-B4 69°; P2-C3-B4-O5 -84°; C3-B4-O5-H25 0°; C3-B4-O6-H26 -178°; C1-P2-C7-N8 43° | 9.04 |

## C[P@](CB(O)O)[C@H]1N[C@H]2CCCC[C@@H]2CC[C@H]1NN

| conformer | shape | relative energy (kcal/mol) |
| --- | --- | --- |
| 1 | C1-P2-C3-B4 172°; P2-C3-B4-O5 -137°; C3-B4-O5-H25 1°; C3-B4-O6-H26 -1°; C1-P2-C7-N8 172°; N8 on C9 equatorial; C15 on C14 equatorial; hydrogen bond O6-H···N8 1.81 Å | 0.00 |
| 2 | C1-P2-C3-B4 -53°; P2-C3-B4-O5 -118°; C3-B4-O5-H25 -176°; C3-B4-O6-H26 -10°; C1-P2-C7-N8 63°; N8 on C9 equatorial; C15 on C14 equatorial | 3.41 |
| 3 | C1-P2-C3-B4 -173°; P2-C3-B4-O5 -46°; C3-B4-O5-H25 -174°; C3-B4-O6-H26 -8°; C1-P2-C7-N8 156°; N8 on C9 equatorial; C15 on C14 equatorial | 6.11 |

## C[P@](CB(O)O)[C@@H]1N[C@H]2CCCC[C@H]2CC[C@H]1NN

| conformer | shape | relative energy (kcal/mol) |
| --- | --- | --- |
| 1 | C1-P2-C3-B4 -41°; P2-C3-B4-O5 -80°; C3-B4-O5-H25 1°; C3-B4-O6-H26 3°; C1-P2-C7-N8 -67°; N8 on C9 axial; C15 on C14 equatorial | 0.00 |
| 2 | C1-P2-C3-B4 75°; P2-C3-B4-O5 34°; C3-B4-O5-H25 -4°; C3-B4-O6-H26 -179°; C1-P2-C7-N8 48°; N8 on C9 axial; C15 on C14 equatorial | 3.81 |
| 3 | C1-P2-C3-B4 72°; P2-C3-B4-O5 -145°; C3-B4-O5-H25 0°; C3-B4-O6-H26 -3°; C1-P2-C7-N8 -57° | 7.82 |

## C=C(C)[C@](O)(CC(=O)O)OC

| conformer | shape | relative energy (kcal/mol) |
| --- | --- | --- |
| 1 | C1-C2-C4-O5 9°; C2-C4-O5-H17 -167°; C2-C4-C6-C7 -180°; C4-C6-C7-O8 -42°; C6-C7-O9-H20 179°; hydrogen bond O5-H···O8 1.91 Å | 0.00 |
| 2 | C1-C2-C4-O5 5°; C2-C4-O5-H17 -82°; C2-C4-C6-C7 64°; C4-C6-C7-O8 44°; C6-C7-O9-H20 -179°; hydrogen bond O5-H···O8 1.94 Å | 2.18 |
| 3 | C1-C2-C4-O5 126°; C2-C4-O5-H17 -172°; C2-C4-C6-C7 -177°; C4-C6-C7-O8 -53°; C6-C7-O9-H20 -180°; hydrogen bond O5-H···O8 1.97 Å | 3.83 |
| 4 | C1-C2-C4-O5 4°; C2-C4-O5-H17 -175°; C2-C4-C6-C7 -67°; C4-C6-C7-O8 136°; C6-C7-O9-H20 10°; hydrogen bond O9-H···O10 1.79 Å | 4.45 |
| 5 | C1-C2-C4-O5 14°; C2-C4-O5-H17 49°; C2-C4-C6-C7 55°; C4-C6-C7-O8 -129°; C6-C7-O9-H20 -9°; hydrogen bond O9-H···O5 1.88 Å | 4.67 |